## Tautomers, computed (gas phase, 298.15 K, ±0.5 kcal/mol)

tautomer A,tautomer B,ΔH (A to B) (kcal/mol),ΔG (A to B) (kcal/mol)
O=C1C=C(C2CC2)C=CC1,Oc1cccc(C2CC2)c1,-17.1,-16.2
O=C1CC=CC(=C2CC2)C1,Oc1cccc(C2CC2)c1,-30.1,-29.1
OC1=CC(=C2CC2)C=CC1,Oc1cccc(C2CC2)c1,-33.6,-33.0
O=C1C=CC=C(C2CC2)C1,Oc1cccc(C2CC2)c1,-17.2,-16.3
S=C1C=CC=C(Br)C1,Sc1cccc(Br)c1,-23.9,-23.9
C#Cc1cc(Br)cc(C(=N)O)c1,C#Cc1cc(Br)cc(C(N)=O)c1,-11.5,-11.8